Electron affinities of radicals, calculated (gas phase, 298.15 K, ±0.5 kcal/mol)

radical           anion              electron affinity (kcal/mol)
CSC1CCN(C[NH])C1  CSC1CCN(C[NH-])C1  26.5